## Car of single atoms of C, H and S, C18H4S4, computed

Start (Å):
C (-4.93, 0.10, 0.03); C (-3.42, 0.03, -0.20); C (-2.09, 0.06, 0.04); C (-0.51, 0.02, -0.00); C (0.88, 0.03, 0.05); C (2.29, 0.07, 0.02); C (3.85, -0.06, -0.04); C (4.99, 0.34, 0.07); C (4.94, 1.70, 0.04); C (3.78, 2.03, 0.02); C (2.45, 2.14, -0.02); C (1.82, 3.45, -0.05); C (0.65, 4.01, 0.08); C (-0.85, 4.05, -0.06); C (-2.17, 3.77, 0.08); C (-2.82, 2.43, 0.10); C (-3.92, 1.96, 0.03); C (-4.97, 1.39, 0.01); S (-1.53, -1.59, 0.08); S (-4.43, -1.39, -0.05); S (-3.70, -2.68, -0.05); S (-2.31, -2.67, -0.14); H (4.39, -1.39, -0.05); H (1.66, -1.47, 0.03); H (2.33, -2.79, -0.08); H (3.75, -2.66, 0.02)

Relaxed: C18H2S4 and H2 (hydrogen)
Energy released: 6221 kJ/mol, ±2%